Computed reaction enthalpies from bond strengths (gas phase, 298.15 K, bond dissociation enthalpies in kJ/mol, ±2 kJ/mol)

CC(=O)C(=O)n1ncc(C#N)c1C + Cl -> CC(=O)C(=O)n1nc(Cl)c(C#N)c1C + [H][H]; broken C-H in CC(=O)C(=O)n1ncc(C#N)c1C 495.9, Cl-H in Cl 431.1; formed C-Cl in CC(=O)C(=O)n1nc(Cl)c(C#N)c1C 415.9, H-H in [H][H] 435.4; ΔH 927.0 - 851.3 = 75.7 kJ/mol